Conformers (calculated, isolated molecules, atoms numbered as in the SMILES, hydrogens last, machine-learned potential, ±0.4 kJ/mol)

**C#CCCCCCC(N)=O**

conformer	shape	energy above the lowest (kJ/mol)
1	C2-C3-C4-C5 64°; C3-C4-C5-C6 -179°; C4-C5-C6-C7 -177°; C5-C6-C7-C8 68°; C6-C7-C8-N9 -150°	0.0
2	C2-C3-C4-C5 -57°; C3-C4-C5-C6 -59°; C4-C5-C6-C7 -174°; C5-C6-C7-C8 69°; C6-C7-C8-N9 -152°	1.1
3	C2-C3-C4-C5 180°; C3-C4-C5-C6 -179°; C4-C5-C6-C7 179°; C5-C6-C7-C8 -68°; C6-C7-C8-N9 153°	1.3
4	C2-C3-C4-C5 -177°; C3-C4-C5-C6 -68°; C4-C5-C6-C7 179°; C5-C6-C7-C8 -69°; C6-C7-C8-N9 154°	2.8
5	C2-C3-C4-C5 -64°; C3-C4-C5-C6 -180°; C4-C5-C6-C7 179°; C5-C6-C7-C8 -178°; C6-C7-C8-N9 -179°	3.0

**CCO/C(=N/OCCO)c1cc2c(C)cc(C(C)=O)cc2nn1**

conformer	shape	energy above the lowest (kJ/mol)
1	C1-C2-O3-C4 179°; C2-O3-C4-N5 5°; C4-N5-O6-C7 177°; N5-O6-C7-C8 -61°; O6-C7-C8-O9 80°; hydrogen bond O9-H···N5 2.06 Å	0.0
2	C1-C2-O3-C4 -81°; C2-O3-C4-N5 5°; C4-N5-O6-C7 -179°; N5-O6-C7-C8 -61°; O6-C7-C8-O9 80°; hydrogen bond O9-H···N5 2.05 Å	4.8
3	C1-C2-O3-C4 -178°; C2-O3-C4-N5 -4°; C4-N5-O6-C7 171°; N5-O6-C7-C8 -172°; O6-C7-C8-O9 64°	6.5
4	C1-C2-O3-C4 178°; C2-O3-C4-N5 6°; C4-N5-O6-C7 177°; N5-O6-C7-C8 -61°; O6-C7-C8-O9 80°; hydrogen bond O9-H···N5 2.05 Å	8.1